Bonds broken and formed, computed (isolated molecules, 298.15 K, bond dissociation enthalpies in kcal/mol, machine-learned potential, ±0.5 kcal/mol):

C#CCCCCCSC + C -> CC + C#CCCCCCS: ΔH 1.0 kcal/mol
  broken: C-S in C#CCCCCCSC 73.1, C-H in C 104.7
  formed: C-C in CC 90.0, S-H in C#CCCCCCS 86.8

C=CCCCCCC(C)(C)C + F -> CC(C)(C)CCF + C=CCCC: ΔH 11.3 kcal/mol
  broken: C-C in C=CCCCCCC(C)(C)C 88.3, F-H in F 136.3
  formed: C-F in CC(C)(C)CCF 111.8, C-H in C=CCCC 101.5